Tautomers (computed, isolated molecules, 298.15 K, ±0.9 to 3 kJ/mol)

tautomer A: tautomer B, ΔH (A to B) (kJ/mol), ΔG (A to B) (kJ/mol)
- CC(C)(C)COC(O)C(=O)S(C)(=O)=O: CC(C)(C)COC(=O)C(O)S(C)(=O)=O, -87, -85
- CC(C)(C)COC(O)=C(O)S(C)(=O)=O: CC(C)(C)COC(=O)C(O)S(C)(=O)=O, -95, -94
- N=C[OH+][O-]: NC=[O+][O-], -154, -152
- COCN=C(O)C(N)N=C(C)O: COCNC(=O)C(N)NC(C)=O, -103, -106
- COCNC(O)C(=N)NC(C)=O: COCNC(=O)C(N)NC(C)=O, -83, -83
- COCNC(O)C(N)=NC(C)=O: COCNC(=O)C(N)NC(C)=O, -72, -75
- C=C(O)NC(=N)C(O)NCOC: COCNC(=O)C(N)NC(C)=O, -167, -170
- C=C(O)SCS(C)(=O)=O: CC(=O)SCS(C)(=O)=O, -71, -76
- OC1=C(Br)CC(C2CC2)O1: O=C1OC(C2CC2)CC1Br, -100, -98
- ON=CCBr: O=NCCBr, 64, 64